Calculated enthalpies of homolysis of N#CC1CSc2nc[nH]c21 (gas phase, 298.15 K, ±2 kJ/mol):

| bond | radicals formed | enthalpy of homolysis (kJ/mol) |
| --- | --- | --- |
| C-H | N#C[C]1CSc2nc[nH]c21 + [H] (hydrogen atom) | 306.8 |
| N-H | N#CC1CSC2=C1[N]C=N2 + [H] (hydrogen atom) | 354.4 |
| C-H | N#CC1[CH]Sc2nc[nH]c21 + [H] (hydrogen atom) | 382.7 |
| C-C | [C]#N + [CH]1CSc2nc[nH]c21 | 415.5 |
| C-H | N#CC1CSc2n[c][nH]c21 + [H] (hydrogen atom) | 491.7 |